Conformers of C#CN(C(=O)Nc1nnno1)[C@H]1CS[C@@H](OCC)O[C@@H]1[N+](=O)[O-] (computed, gas phase, atoms numbered as in the SMILES, hydrogens last, machine-learned potential, ±0.4 kJ/mol)

conformer,shape,ΔE (kJ/mol)
1,C2-N3-C4-O5 -179°; N3-C4-N6-C7 179°; C4-N6-C7-N8 -180°; C2-N3-C12-C13 116°; S14-C15-O16-C17 -171°; N3 on C12 equatorial; O16 on C15 axial; N21 on C20 equatorial,0.00
2,C2-N3-C4-O5 178°; N3-C4-N6-C7 -180°; C4-N6-C7-N8 -176°; C2-N3-C12-C13 123°; S14-C15-O16-C17 -72°; N3 on C12 equatorial; O16 on C15 axial; N21 on C20 equatorial,6.54
3,C2-N3-C4-O5 180°; N3-C4-N6-C7 -180°; C4-N6-C7-N8 4°; C2-N3-C12-C13 119°; S14-C15-O16-C17 -170°; N3 on C12 equatorial; O16 on C15 axial; N21 on C20 equatorial,12.12
4,C2-N3-C4-O5 180°; N3-C4-N6-C7 -180°; C4-N6-C7-N8 -177°; C2-N3-C12-C13 120°; S14-C15-O16-C17 -157°,13.45
5,C2-N3-C4-O5 178°; N3-C4-N6-C7 -178°; C4-N6-C7-N8 7°; C2-N3-C12-C13 124°; S14-C15-O16-C17 -107°; N3 on C12 equatorial; O16 on C15 axial; N21 on C20 equatorial,19.07